Isomers, computed (gas phase, 298.15 K)

**C4H5BrN2O (±1.5 kJ/mol)**

isomer,relative enthalpy (kJ/mol)
N#C[C@H](CBr)C(N)=O,0.0
N#CCC(=O)NCBr,15.8
N#CCNC(=O)CBr,32.8
NC(=O)/C=C/C=N/Br,128.4

**C7H9F3O5 (±3 kJ/mol)**

isomer,relative enthalpy (kJ/mol)
COC(=O)[C@H](COC(F)(F)F)OC(C)=O,0.0
CC(=O)CCOC(=O)OCOC(F)(F)F,15.1
COCCC(=O)OC(=O)COC(F)(F)F,70.8

**C11H15F3N2O4S (±1.3 kJ/mol)**

isomer,relative enthalpy (kJ/mol)
O=C(N[C@H]1CS[C@H](C(F)(F)F)O[C@H]1O)N[C@@H]1O[C@@H]2CC[C@@H]21,0.0
O=C(N[C@H]1O[C@H]2CC[C@@H]12)N[C@H]1CS[C@H](C(F)(F)F)O[C@H]1O,0.7

**C9H11NO5 (±1 kJ/mol)**

isomer,relative enthalpy (kJ/mol)
CC(=O)C[C@H]1C(=O)NC(=O)[C@@H]1OC(C)=O,0.0
CC(=O)C[C@H]1C(=O)NC(=O)[C@H]1OC(C)=O,9.8

**C4H6O2 (±1.2 kJ/mol)**

isomer,relative enthalpy (kJ/mol)
CC(=O)C(C)=O,0.0
C=CC(=O)CO,62.8
CC(=C=O)CO,88.3
CCC(O)=C=O,121.3
O=CC[C@H]1CO1,139.1
C#CCC(O)O,143.8
C#CC(C)(O)O,148.9
COC(C)=C=O,164.1
C#C[C@H](O)CO,186.5
OC#CCCO,212.8
COCC#CO,265.0
COC#CCO,266.1

**C7H12O2S (±0.8 kJ/mol)**

isomer,relative enthalpy (kJ/mol)
COCC(=O)/C=C/CSC,0.0
COCC(=O)/C=C\CSC,4.4

**C8H17NO3 (±2 kJ/mol)**

isomer,relative enthalpy (kJ/mol)
CC(C)(C)[C@H](NCCO)C(=O)O,0.0
CC(C)(C)[C@H](O)C(=O)OCCN,7.2
CC(C)COC(=O)[C@H](O)N(C)C,48.0

**C7H11FOS (±0.8 kJ/mol)**

isomer,relative enthalpy (kJ/mol)
CS[C@H]1C[C@H](F)CCC1=O,0.0
CS[C@H]1C[C@@H](F)CCC1=O,2.9